## Calculated dissociation curves (gas phase, molecules kept rigid in the shapes that they have in contact, zero with the same shapes far apart, from a machine-learned potential, ±0.1 kcal/mol)

### CCCCBr and C#C, Br···C

distance (Å)  energy (kcal/mol)
3.37          -1.7
3.57          -2.9
3.77          -3.1
3.97          -3.0
4.17          -2.6
4.47          -2.1
4.77          -1.6
5.27          -1.0
5.77          -0.6
6.77          -0.3
7.77          -0.1
9.77          0.0

### C=C(C)C(N)=O and COC, H···O

distance (Å)  energy (kcal/mol)
1.52          -2.6
1.72          -7.2
1.92          -8.2
2.12          -7.7
2.32          -6.6
2.62          -5.0
2.92          -3.6
3.42          -2.1
3.92          -1.3
4.92          -0.6
5.92          -0.3
7.92          -0.1

### C[S@@](=O)/C=C/Br and CC(N)=O, O···H

distance (Å)  energy (kcal/mol)
1.45          -6.5
1.65          -12.9
1.85          -14.3
2.05          -13.5
2.25          -11.9
2.55          -9.3
2.85          -7.1
3.35          -4.5
3.85          -3.0
4.85          -1.4
5.85          -0.8
7.85          -0.3